**Conformers (computed, isolated molecules, atoms numbered as in the SMILES, hydrogens last, machine-learned potential, ±0.1 kcal/mol)**

C=CCCC(=O)O[C@H](C)Cc1ccc(Cl)cc1

conformer	shape	relative energy (kcal/mol)
1	C1-C2-C3-C4 113°; C2-C3-C4-C5 -63°; C3-C4-C5-O6 -59°; C4-C5-O7-C8 -175°; C5-O7-C8-C9 -86°	0.00
2	C1-C2-C3-C4 -117°; C2-C3-C4-C5 60°; C3-C4-C5-O6 -111°; C4-C5-O7-C8 -178°; C5-O7-C8-C9 -80°	0.17
3	C1-C2-C3-C4 -115°; C2-C3-C4-C5 -67°; C3-C4-C5-O6 -16°; C4-C5-O7-C8 178°; C5-O7-C8-C9 -157°	0.95
4	C1-C2-C3-C4 -115°; C2-C3-C4-C5 -67°; C3-C4-C5-O6 -11°; C4-C5-O7-C8 179°; C5-O7-C8-C9 -156°	0.96

C=CCC[C@H](C)OC(=O)CC#CC

conformer	shape	relative energy (kcal/mol)
1	C1-C2-C3-C4 115°; C2-C3-C4-C5 -178°; C3-C4-C5-C6 -179°; C4-C5-O7-C8 -148°; C5-O7-C8-O9 -6°	0.00
2	C1-C2-C3-C4 116°; C2-C3-C4-C5 -180°; C3-C4-C5-C6 -178°; C4-C5-O7-C8 -150°; C5-O7-C8-O9 -6°	0.11
3	C1-C2-C3-C4 -121°; C2-C3-C4-C5 -179°; C3-C4-C5-C6 180°; C4-C5-O7-C8 -108°; C5-O7-C8-O9 -7°	0.40
4	C1-C2-C3-C4 -119°; C2-C3-C4-C5 180°; C3-C4-C5-C6 -177°; C4-C5-O7-C8 -155°; C5-O7-C8-O9 1°	0.66
5	C1-C2-C3-C4 -116°; C2-C3-C4-C5 177°; C3-C4-C5-C6 62°; C4-C5-O7-C8 -78°; C5-O7-C8-O9 -6°	0.83

C=CCC[C@H](C)OC(=O)CC(=O)OC

conformer	shape	relative energy (kcal/mol)
1	C1-C2-C3-C4 -113°; C2-C3-C4-C5 66°; C3-C4-C5-C6 -176°; C4-C5-O7-C8 -151°; C5-O7-C8-O9 -4°	0.00
2	C1-C2-C3-C4 117°; C2-C3-C4-C5 -179°; C3-C4-C5-C6 -175°; C4-C5-O7-C8 -150°; C5-O7-C8-O9 -4°	1.15
3	C1-C2-C3-C4 -114°; C2-C3-C4-C5 59°; C3-C4-C5-C6 178°; C4-C5-O7-C8 -152°; C5-O7-C8-O9 -1°	1.16
4	C1-C2-C3-C4 -120°; C2-C3-C4-C5 -173°; C3-C4-C5-C6 -70°; C4-C5-O7-C8 -80°; C5-O7-C8-O9 -6°	1.92
5	C1-C2-C3-C4 -118°; C2-C3-C4-C5 -172°; C3-C4-C5-C6 -68°; C4-C5-O7-C8 -81°; C5-O7-C8-O9 -1°	2.19

C=CCC[C@H](C)OC(=O)CCN

conformer	shape	relative energy (kcal/mol)
1	C1-C2-C3-C4 -109°; C2-C3-C4-C5 65°; C3-C4-C5-C6 -178°; C4-C5-O7-C8 -148°; C5-O7-C8-O9 -1°	0.00
2	C1-C2-C3-C4 -118°; C2-C3-C4-C5 -173°; C3-C4-C5-C6 -64°; C4-C5-O7-C8 -157°; C5-O7-C8-O9 0°	0.44
3	C1-C2-C3-C4 -115°; C2-C3-C4-C5 63°; C3-C4-C5-C6 -179°; C4-C5-O7-C8 -156°; C5-O7-C8-O9 1°	0.92
4	C1-C2-C3-C4 -114°; C2-C3-C4-C5 -73°; C3-C4-C5-C6 -169°; C4-C5-O7-C8 -154°; C5-O7-C8-O9 2°	1.31
5	C1-C2-C3-C4 -10°; C2-C3-C4-C5 -69°; C3-C4-C5-C6 -65°; C4-C5-O7-C8 -154°; C5-O7-C8-O9 2°	1.32

C=CCC[C@H](C)OC(=O)COC(C)=O

conformer	shape	relative energy (kcal/mol)
1	C1-C2-C3-C4 -116°; C2-C3-C4-C5 64°; C3-C4-C5-C6 -179°; C4-C5-O7-C8 -157°; C5-O7-C8-O9 1°	0.00
2	C1-C2-C3-C4 108°; C2-C3-C4-C5 53°; C3-C4-C5-C6 175°; C4-C5-O7-C8 -152°; C5-O7-C8-O9 -2°	0.45
3	C1-C2-C3-C4 -118°; C2-C3-C4-C5 -178°; C3-C4-C5-C6 -177°; C4-C5-O7-C8 -157°; C5-O7-C8-O9 4°	0.85
4	C1-C2-C3-C4 119°; C2-C3-C4-C5 174°; C3-C4-C5-C6 58°; C4-C5-O7-C8 -155°; C5-O7-C8-O9 0°	1.27
5	C1-C2-C3-C4 -119°; C2-C3-C4-C5 -175°; C3-C4-C5-C6 -69°; C4-C5-O7-C8 -82°; C5-O7-C8-O9 -6°	1.42

C=CCC[C@H](C)OC(=O)C[SiH3]

conformer	shape	relative energy (kcal/mol)
1	C1-C2-C3-C4 -114°; C2-C3-C4-C5 63°; C3-C4-C5-C6 -178°; C4-C5-O7-C8 -154°; C5-O7-C8-O9 1°	0.00
2	C1-C2-C3-C4 -117°; C2-C3-C4-C5 -178°; C3-C4-C5-C6 -176°; C4-C5-O7-C8 -156°; C5-O7-C8-O9 2°	0.23
3	C1-C2-C3-C4 -119°; C2-C3-C4-C5 -173°; C3-C4-C5-C6 -68°; C4-C5-O7-C8 -81°; C5-O7-C8-O9 -2°	0.80
4	C1-C2-C3-C4 -116°; C2-C3-C4-C5 64°; C3-C4-C5-C6 -179°; C4-C5-O7-C8 -156°; C5-O7-C8-O9 0°	0.96
5	C1-C2-C3-C4 1°; C2-C3-C4-C5 175°; C3-C4-C5-C6 57°; C4-C5-O7-C8 -82°; C5-O7-C8-O9 -4°	1.11